## Conformers, computed (isolated molecules, atoms numbered as in the SMILES, hydrogens last, machine-learned potential, ±0.1 kcal/mol)

### O=C(Nc1cccc(NO)c1)N[C@H]1CCCN1

conformer,shape,ΔE (kcal/mol)
1,O1-C2-N3-C4 1°; C2-N3-C4-C5 -174°; C7-C8-N9-O10 29°; C8-N9-O10-H23 -123°; O1-C2-N12-C13 -150°; hydrogen bond N3-H···N17 1.99 Å,0.00
2,O1-C2-N3-C4 -3°; C2-N3-C4-C5 177°; C7-C8-N9-O10 -29°; C8-N9-O10-H23 122°; O1-C2-N12-C13 149°; hydrogen bond N3-H···N17 2.00 Å,0.16
3,O1-C2-N3-C4 -4°; C2-N3-C4-C5 -1°; C7-C8-N9-O10 159°; C8-N9-O10-H23 124°; O1-C2-N12-C13 149°; hydrogen bond N3-H···N17 2.00 Å,0.70
4,O1-C2-N3-C4 0°; C2-N3-C4-C5 -171°; C7-C8-N9-O10 -152°; C8-N9-O10-H23 -117°; O1-C2-N12-C13 -155°; hydrogen bond N3-H···N17 2.05 Å,1.08
5,O1-C2-N3-C4 -4°; C2-N3-C4-C5 -4°; C7-C8-N9-O10 -158°; C8-N9-O10-H23 -123°; O1-C2-N12-C13 148°; hydrogen bond N3-H···N17 1.97 Å,1.55

### O=C(Nc1cccc(NO)c1)N[C@H]1CCCS1

conformer,shape,ΔE (kcal/mol)
1,O1-C2-N3-C4 177°; C2-N3-C4-C5 -131°; C7-C8-N9-O10 158°; C8-N9-O10-H23 123°; O1-C2-N12-C13 -7°,0.00
2,O1-C2-N3-C4 -1°; C2-N3-C4-C5 179°; C7-C8-N9-O10 -28°; C8-N9-O10-H23 122°; O1-C2-N12-C13 -11°,0.07
3,O1-C2-N3-C4 -173°; C2-N3-C4-C5 -56°; C7-C8-N9-O10 -159°; C8-N9-O10-H23 -123°; O1-C2-N12-C13 -4°,0.35
4,O1-C2-N3-C4 -3°; C2-N3-C4-C5 9°; C7-C8-N9-O10 -160°; C8-N9-O10-H23 -124°; O1-C2-N12-C13 -11°,0.43
5,O1-C2-N3-C4 -4°; C2-N3-C4-C5 -164°; C7-C8-N9-O10 -155°; C8-N9-O10-H23 -118°; O1-C2-N12-C13 -11°,0.51

### O=C(Nc1cccc(Nc2ccccc2)c1)N1CCCCOC1

conformer,shape,ΔE (kcal/mol)
1,O1-C2-N3-C4 4°; C2-N3-C4-C5 -168°; C7-C8-N9-C10 -143°; C8-N9-C10-C11 -170°; O1-C2-N17-C18 21°; hydrogen bond N3-H···O22 2.13 Å,0.00
2,O1-C2-N3-C4 -2°; C2-N3-C4-C5 163°; C7-C8-N9-C10 4°; C8-N9-C10-C11 48°; O1-C2-N17-C18 -25°; hydrogen bond N3-H···O22 2.23 Å,0.32
3,O1-C2-N3-C4 7°; C2-N3-C4-C5 -170°; C7-C8-N9-C10 18°; C8-N9-C10-C11 -150°; O1-C2-N17-C18 24°; hydrogen bond N3-H···O22 2.25 Å,3.93
4,O1-C2-N3-C4 2°; C2-N3-C4-C5 13°; C7-C8-N9-C10 -168°; C8-N9-C10-C11 -141°; O1-C2-N17-C18 171°,4.50
5,O1-C2-N3-C4 3°; C2-N3-C4-C5 -163°; C7-C8-N9-C10 -37°; C8-N9-C10-C11 -14°; O1-C2-N17-C18 2°,4.50

### O=C(Nc1cccc(OCc2ccccn2)c1)Nc1cc[nH]n1

conformer,shape,ΔE (kcal/mol)
1,O1-C2-N3-C4 -1°; C2-N3-C4-C5 0°; C7-C8-O9-C10 179°; C8-O9-C10-C11 -71°; O9-C10-C11-C12 -24°; hydrogen bond N3-H···N23 1.88 Å,0.00
2,O1-C2-N3-C4 2°; C2-N3-C4-C5 -179°; C7-C8-O9-C10 1°; C8-O9-C10-C11 73°; O9-C10-C11-C12 25°; hydrogen bond N3-H···N23 1.91 Å,0.35
3,O1-C2-N3-C4 1°; C2-N3-C4-C5 180°; C7-C8-O9-C10 0°; C8-O9-C10-C11 180°; O9-C10-C11-C12 1°; hydrogen bond N3-H···N23 1.90 Å,0.55
4,O1-C2-N3-C4 0°; C2-N3-C4-C5 -1°; C7-C8-O9-C10 179°; C8-O9-C10-C11 -180°; O9-C10-C11-C12 0°; hydrogen bond N3-H···N23 1.90 Å,0.76
5,O1-C2-N3-C4 -2°; C2-N3-C4-C5 -173°; C7-C8-O9-C10 172°; C8-O9-C10-C11 -73°; O9-C10-C11-C12 118°; hydrogen bond N3-H···N23 1.90 Å,1.29

### O=C(Nc1cccc2c(F)ccnc12)[C@H]1CCCC[C@H](F)CC1

conformer,shape,ΔE (kcal/mol)
1,O1-C2-N3-C4 3°; C2-N3-C4-C5 0°; O1-C2-C15-C16 -85°,0.00
2,O1-C2-N3-C4 -1°; C2-N3-C4-C5 4°; O1-C2-C15-C16 102°; hydrogen bond N3-H···N13 2.11 Å,0.56
3,O1-C2-N3-C4 5°; C2-N3-C4-C5 -4°; O1-C2-C15-C16 -91°; hydrogen bond N3-H···N13 2.12 Å,0.93
4,O1-C2-N3-C4 4°; C2-N3-C4-C5 -4°; O1-C2-C15-C16 -94°,1.21
5,O1-C2-N3-C4 -2°; C2-N3-C4-C5 1°; O1-C2-C15-C16 -47°; hydrogen bond N3-H···N13 2.13 Å,1.35

### O=C(Nc1cccc2c1CCC2)N[C@H]1CCCCN1

conformer,shape,ΔE (kcal/mol)
1,O1-C2-N3-C4 -4°; C2-N3-C4-C5 3°; O1-C2-N13-C14 151°; C2-N13-C14-C15 -54°; N13 on C14 equatorial; hydrogen bond N3-H···N19 2.00 Å,0.00
2,O1-C2-N3-C4 7°; C2-N3-C4-C5 -5°; O1-C2-N13-C14 -10°; C2-N13-C14-C15 171°; N13 on C14 equatorial,1.45
3,O1-C2-N3-C4 -6°; C2-N3-C4-C5 -120°; O1-C2-N13-C14 -8°; C2-N13-C14-C15 171°; N13 on C14 equatorial,2.36
4,O1-C2-N3-C4 4°; C2-N3-C4-C5 -5°; O1-C2-N13-C14 6°; C2-N13-C14-C15 169°; N13 on C14 axial,2.37
5,O1-C2-N3-C4 -7°; C2-N3-C4-C5 -121°; O1-C2-N13-C14 -11°; C2-N13-C14-C15 75°; N13 on C14 equatorial,5.01